# Isomers of C7H11BrFN3O2S (computed, gas phase, 298.15 K, from a machine-learned potential, ±0.011 eV)

| isomer | enthalpy above the lowest of these (eV) |
| --- | --- |
| NC(=O)N(N)[C@@H]1[C@H](C(=O)Br)SCC[C@H]1F | 0.000 |
| NC(=O)N(N)[C@H]1[C@H](C(=O)Br)SCC[C@H]1F | 0.062 |
| NC(=O)N(N)[C@H]1[C@H](F)CCS[C@@H]1C(=O)Br | 0.159 |
| NC(=O)N(N)[C@H]1[C@@H](F)CCS[C@H]1C(=O)Br | 0.305 |